# Conformers, calculated (isolated molecules, atoms numbered as in the SMILES, hydrogens last, ±0.4 kJ/mol)

## CC(=O)N[C@H]1C[C@@H](Cl)[C@](Cl)(CO)N1

conformer: shape | ΔE (kJ/mol)
- 1: C1-C2-N4-C5 173°; C2-N4-C5-C6 -179°; C7-C9-C11-O12 -56°; C9-C11-O12-H24 -53° | 0.0
- 2: C1-C2-N4-C5 175°; C2-N4-C5-C6 174°; C7-C9-C11-O12 -175°; C9-C11-O12-H24 -65° | 0.8
- 3: C1-C2-N4-C5 173°; C2-N4-C5-C6 173°; C7-C9-C11-O12 -175°; C9-C11-O12-H24 -66° | 0.8
- 4: C1-C2-N4-C5 -12°; C2-N4-C5-C6 152°; C7-C9-C11-O12 -56°; C9-C11-O12-H24 -54° | 15.9
- 5: C1-C2-N4-C5 -179°; C2-N4-C5-C6 75°; C7-C9-C11-O12 -62°; C9-C11-O12-H24 176° | 18.0

## CC(=O)N[C@H]1C[C@H](F)[C@H](CN)[C@]2(CN)CCOC[C@@H]12

- 1: C1-C2-N4-C5 174°; C2-N4-C5-C6 78°; C7-C9-C10-N11 90°; C9-C10-N11-H31 60°; C9-C12-C13-N14 166°; hydrogen bond N4-H···N14 2.01 Å; hydrogen bond N14-H···O17 2.18 Å | 0.0
- 2: C1-C2-N4-C5 180°; C2-N4-C5-C6 78°; C7-C9-C10-N11 145°; C9-C10-N11-H31 163°; C9-C12-C13-N14 47°; hydrogen bond N4-H···N14 1.89 Å | 7.1
- 3: C1-C2-N4-C5 179°; C2-N4-C5-C6 77°; C7-C9-C10-N11 -72°; C9-C10-N11-H31 68°; C9-C12-C13-N14 168°; hydrogen bond N4-H···N14 2.05 Å | 11.5
- 4: C1-C2-N4-C5 -2°; C2-N4-C5-C6 122°; C7-C9-C10-N11 56°; C9-C10-N11-H31 162°; C9-C12-C13-N14 58°; hydrogen bond N4-H···N14 2.13 Å | 13.0
- 5: C1-C2-N4-C5 -175°; C2-N4-C5-C6 139°; C7-C9-C10-N11 73°; C9-C10-N11-H31 76°; C9-C12-C13-N14 -51° | 23.3